## Computed effects of one substituent (isolated molecules, 298.15 K, ±0.5 kcal/mol)

### Bond dissociation enthalpy

substituent,molecule,product,bond dissociation enthalpy (kcal/mol)
amino,CSCOC(=O)CN,CSCOC(=O)[CH]N + [H],81.2
nitroamino,CSCOC(=O)CN[N+](=O)[O-],CSCOC(=O)[CH]N[N+](=O)[O-] + [H],86.8
cyano,CSCOC(=O)CC#N,CSCOC(=O)[CH]C#N + [H],91.9
carbamoyl,CSCOC(=O)CC(N)=O,CSCOC(=O)[CH]C(N)=O + [H],92.9
hydroxymethyl,CSCOC(=O)CCO,CSCOC(=O)[CH]CO + [H],96.3
benzyl,CSCOC(=O)CCc1ccccc1,CSCOC(=O)[CH]Cc1ccccc1 + [H],96.5
peroxycarboxy,CSCOC(=O)CC(=O)OO,CSCOC(=O)[CH]C(=O)OO + [H],97.1
methoxycarbonyl,COC(=O)CC(=O)OCSC,COC(=O)[CH]C(=O)OCSC + [H],97.3

### Deprotonation enthalpy

substituent,molecule,product,deprotonation enthalpy (kcal/mol)
carboxy,CC(CC=O)C(=O)O,CC([CH-]C=O)C(=O)O,338.3
hydroxymethyl,CC(CO)CC=O,CC([CH-]C=O)CO,351.0
phenyl,CC(CC=O)c1ccccc1,CC([CH-]C=O)c1ccccc1,358.2
propargyl,C#CCC(C)CC=O,C#CCC(C)[CH-]C=O,358.6
ethynyl,C#CC(C)CC=O,C#CC(C)[CH-]C=O,358.7
isopropenyl,C=C(C)C(C)CC=O,C=C(C)C(C)[CH-]C=O,359.1
propynyl,CC#CC(C)CC=O,CC#CC(C)[CH-]C=O,360.8
methoxymethyl,COCC(C)CC=O,COCC(C)[CH-]C=O,360.8